## Computed conformers (gas phase, atoms numbered as in the SMILES, hydrogens last, machine-learned potential, ±0.4 kJ/mol)

### CC(=O)O/C=C\[C@H](O)C1CC1

{"conformer": "1", "shape": "C1-C2-O4-C5 -180°; C2-O4-C5-C6 178°; C5-C6-C7-O8 -142°; C6-C7-O8-H18 -168°; C6-C7-C9-C10 -158°", "energy_above_the_lowest_kj_per_mol": 0.0}
{"conformer": "2", "shape": "C1-C2-O4-C5 177°; C2-O4-C5-C6 66°; C5-C6-C7-O8 -103°; C6-C7-O8-H18 59°; C6-C7-C9-C10 155°; hydrogen bond O8-H···O3 2.04 Å", "energy_above_the_lowest_kj_per_mol": 1.4}
{"conformer": "3", "shape": "C1-C2-O4-C5 180°; C2-O4-C5-C6 180°; C5-C6-C7-O8 -123°; C6-C7-O8-H18 53°; C6-C7-C9-C10 82°", "energy_above_the_lowest_kj_per_mol": 1.8}
{"conformer": "4", "shape": "C1-C2-O4-C5 177°; C2-O4-C5-C6 66°; C5-C6-C7-O8 -104°; C6-C7-O8-H18 58°; C6-C7-C9-C10 -154°; hydrogen bond O8-H···O3 2.08 Å", "energy_above_the_lowest_kj_per_mol": 2.5}
{"conformer": "5", "shape": "C1-C2-O4-C5 -180°; C2-O4-C5-C6 177°; C5-C6-C7-O8 -138°; C6-C7-O8-H18 60°; C6-C7-C9-C10 -40°", "energy_above_the_lowest_kj_per_mol": 3.9}

### CSCOC(=O)/C=C\C(F)F

{"conformer": "1", "shape": "C1-S2-C3-O4 80°; S2-C3-O4-C5 -99°; C3-O4-C5-O6 -1°; O4-C5-C7-C8 176°; C7-C8-C9-F10 -127°", "energy_above_the_lowest_kj_per_mol": 0.0}
{"conformer": "2", "shape": "C1-S2-C3-O4 70°; S2-C3-O4-C5 -179°; C3-O4-C5-O6 -1°; O4-C5-C7-C8 -178°; C7-C8-C9-F10 -123°", "energy_above_the_lowest_kj_per_mol": 2.6}
{"conformer": "3", "shape": "C1-S2-C3-O4 69°; S2-C3-O4-C5 -179°; C3-O4-C5-O6 -2°; O4-C5-C7-C8 2°; C7-C8-C9-F10 157°", "energy_above_the_lowest_kj_per_mol": 4.5}

### COC(=O)[C@H]1CCC[C@@H]1N(C)C

{"conformer": "1", "shape": "C1-O2-C3-O4 0°; O2-C3-C5-C6 110°; C8-C9-N10-C11 56°", "energy_above_the_lowest_kj_per_mol": 0.0}
{"conformer": "2", "shape": "C1-O2-C3-O4 1°; O2-C3-C5-C6 91°; C8-C9-N10-C11 177°", "energy_above_the_lowest_kj_per_mol": 0.2}
{"conformer": "3", "shape": "C1-O2-C3-O4 -2°; O2-C3-C5-C6 157°; C8-C9-N10-C11 55°", "energy_above_the_lowest_kj_per_mol": 1.6}
{"conformer": "4", "shape": "C1-O2-C3-O4 0°; O2-C3-C5-C6 -71°; C8-C9-N10-C11 -175°", "energy_above_the_lowest_kj_per_mol": 5.2}
{"conformer": "5", "shape": "C1-O2-C3-O4 0°; O2-C3-C5-C6 110°; C8-C9-N10-C11 -65°", "energy_above_the_lowest_kj_per_mol": 5.5}

### CSc1cc(OCn2ncnn2)ncc1C

{"conformer": "1", "shape": "C1-S2-C3-C4 0°; C4-C5-O6-C7 -179°; C5-O6-C7-N8 177°; O6-C7-N8-N9 -83°", "energy_above_the_lowest_kj_per_mol": 0.0}
{"conformer": "2", "shape": "C1-S2-C3-C4 -1°; C4-C5-O6-C7 174°; C5-O6-C7-N8 -77°; O6-C7-N8-N9 -59°", "energy_above_the_lowest_kj_per_mol": 1.3}
{"conformer": "3", "shape": "C1-S2-C3-C4 -1°; C4-C5-O6-C7 170°; C5-O6-C7-N8 -84°; O6-C7-N8-N9 -69°", "energy_above_the_lowest_kj_per_mol": 1.4}
{"conformer": "4", "shape": "C1-S2-C3-C4 -118°; C4-C5-O6-C7 179°; C5-O6-C7-N8 -177°; O6-C7-N8-N9 83°", "energy_above_the_lowest_kj_per_mol": 16.4}
{"conformer": "5", "shape": "C1-S2-C3-C4 -99°; C4-C5-O6-C7 172°; C5-O6-C7-N8 -76°; O6-C7-N8-N9 -61°", "energy_above_the_lowest_kj_per_mol": 17.8}

### CCC(=N)CCc1ccccc1

{"conformer": "1", "shape": "C1-C2-C3-N4 -104°; C2-C3-C5-C6 -135°; C3-C5-C6-C7 67°; C5-C6-C7-C8 80°", "energy_above_the_lowest_kj_per_mol": 0.0}
{"conformer": "2", "shape": "C1-C2-C3-N4 -108°; C2-C3-C5-C6 105°; C3-C5-C6-C7 -60°; C5-C6-C7-C8 -80°", "energy_above_the_lowest_kj_per_mol": 2.3}
{"conformer": "3", "shape": "C1-C2-C3-N4 -95°; C2-C3-C5-C6 -172°; C3-C5-C6-C7 -177°; C5-C6-C7-C8 -89°", "energy_above_the_lowest_kj_per_mol": 3.0}
{"conformer": "4", "shape": "C1-C2-C3-N4 -7°; C2-C3-C5-C6 -85°; C3-C5-C6-C7 179°; C5-C6-C7-C8 -88°", "energy_above_the_lowest_kj_per_mol": 3.7}
{"conformer": "5", "shape": "C1-C2-C3-N4 -110°; C2-C3-C5-C6 -129°; C3-C5-C6-C7 66°; C5-C6-C7-C8 83°", "energy_above_the_lowest_kj_per_mol": 4.4}

### O=C(/C=C/C(F)(F)F)Cc1ccncc1

{"conformer": "1", "shape": "O1-C2-C3-C4 -2°; C3-C4-C5-F6 -120°; O1-C2-C9-C10 -113°; C2-C9-C10-C11 -116°", "energy_above_the_lowest_kj_per_mol": 0.0}
{"conformer": "2", "shape": "O1-C2-C3-C4 -4°; C3-C4-C5-F6 1°; O1-C2-C9-C10 -112°; C2-C9-C10-C11 -115°", "energy_above_the_lowest_kj_per_mol": 0.0}
{"conformer": "3", "shape": "O1-C2-C3-C4 176°; C3-C4-C5-F6 -122°; O1-C2-C9-C10 -101°; C2-C9-C10-C11 -130°", "energy_above_the_lowest_kj_per_mol": 1.5}
{"conformer": "4", "shape": "O1-C2-C3-C4 -3°; C3-C4-C5-F6 120°; O1-C2-C9-C10 3°; C2-C9-C10-C11 100°", "energy_above_the_lowest_kj_per_mol": 3.2}